## Enthalpies of isomers of C7H12BrN, computed (gas phase, 298.15 K, from a machine-learned potential, ±0.4 kcal/mol)

| isomer | ΔH relative to the lowest isomer listed (kcal/mol) |
| --- | --- |
| CC#CC[C@H](Br)N(C)C | 41.3 |
| C=C[C@H]1CCC[C@H](Br)N1 | 7.0 |
| CC(C)(C)[C@H](C#N)CBr | 0.9 |
| CC(C)C[C@H](Br)CC#N | 0.0 |